Vibrations of O=C1[C@H]([SiH3])CC[C@@H]1Oc1ccccc1, C11H14O2Si, calculated (isolated molecules, harmonic)

Vibrational wavenumbers, cm⁻¹: 23, 52, 74, 101, 120, 139, 182, 198, 248, 272, 319, 417, 421, 448, 515, 532, 576, 604, 620, 626, 646, 699, 704, 765, 793, 828, 839, 864, 899, 908, 930, 935, 958, 961, 964, 981, 998, 1014, 1025, 1041, 1049, 1092, 1107, 1125, 1170, 1176, 1199, 1202, 1212, 1268, 1277, 1308, 1328, 1344, 1346, 1363, 1370, 1481, 1492, 1506, 1534, 1639, 1650, 1785, 2249, 2262, 2275, 3052, 3058, 3061, 3086, 3117, 3127, 3184, 3192, 3204, 3212, 3224
Zero-point energy: 583.6 kJ/mol
Entropy at 298.15 K (vibrations below 60 cm^-1 counted as 60): 480.4 J/(mol K)
Rotational constants (GHz): 1.072, 0.395, 0.383